## Reaction energies, computed (isolated molecules, 298.15 K, ±3 kJ/mol)

reaction: heat of reaction (kJ/mol); Gibbs energy of reaction (kJ/mol)
C=CNC(C=C)C(=O)O → C=CCNC=C + O=C=O (carbon dioxide): -23; -70
C=CNC(C=C)C(=O)O + [H][H] (hydrogen) → C=CNC(CC)C(=O)O: -126; -90
C=CNC(C=C)C(=O)O + Br (hydrogen bromide) → C=CC(NCCBr)C(=O)O: -44; 0
C=CNC(C=C)C(=O)O + O (water) → C=CC(NC(C)O)C(=O)O: -47; -3
C=CNC(C=C)C(=O)O + [H][H] (hydrogen) → C=CC(NCC)C(=O)O: -98; -62
C=CNC(C=C)C(=O)O + CN (methylamine) → C=CNC(C=C)C(=O)NC + O (water): -33; -31
C=CNC(C=C)C(=O)O + C (methane) → C=CC (propene) + C=CNCC(=O)O: 15; 4
C=CNC(C=C)C(=O)O + C (methane) → C=CNC(C)C=C + O=CO (formic acid): 37; 28
OCCCCO → C=CCCO + O (water): 37; -12
OCCCCO + C (methane) → CCCCO (1-butanol) + CO (methanol): 31; 19
OCCCCO → O=CCCCO + [H][H] (hydrogen): 72; 32
OCCCCO + C (methane) → CCCO (1-propanol) + CCO (ethanol): 18; 6
OCCCCO + ClCl (chlorine) → OCCCC(O)Cl + Cl (hydrogen chloride): -153; -148
OCCCCO + ClCl (chlorine) → OCCC(Cl)CO + Cl (hydrogen chloride): -135; -130
COCOCc1ccco1 + C (methane) → COCOC + Cc1ccco1 (2-methylfuran): 14; 5
COCOCc1ccco1 + ClCl (chlorine) → COCOCc1ccc(Cl)o1 + Cl (hydrogen chloride): -109; -107
COCOCc1ccco1 + ClCl (chlorine) → COCOC(Cl)c1ccco1 + Cl (hydrogen chloride): -128; -126
COCOCc1ccco1 + O[N+](=O)[O-] (nitric acid) → COCOCc1occc1[N+](=O)[O-] + O (water): -112; -106
COCOCc1ccco1 + ClCl (chlorine) → COCOCc1occc1Cl + Cl (hydrogen chloride): -111; -108
COCOCc1ccco1 + ClCl (chlorine) → ClCOCOCc1ccco1 + Cl (hydrogen chloride): -133; -129
COCOCc1ccco1 + O[N+](=O)[O-] (nitric acid) → COCOCc1ccc([N+](=O)[O-])o1 + O (water): -106; -99
C=COC(C=CC(F)F)B(O)O + C (methane) → C=COC(C=CC)B(O)O + FCF: 31; 23
C=COC(C=CC(F)F)B(O)O + BrBr (bromine) → C=COC(B(O)O)C(Br)C(Br)C(F)F: -100; -49
C=COC(C=CC(F)F)B(O)O + Cl (hydrogen chloride) → OB(O)C(C=CC(F)F)OCCCl: -42; 1
C=COC(C=CC(F)F)B(O)O + ClCl (chlorine) → C=COC(C=CC(F)(F)Cl)B(O)O + Cl (hydrogen chloride): -119; -116
C=COC(C=CC(F)F)B(O)O + Br (hydrogen bromide) → C=COC(CC(Br)C(F)F)B(O)O: -62; -13
C=COC(C=CC(F)F)B(O)O + ClCl (chlorine) → C=COC(Cl)(C=CC(F)F)B(O)O + Cl (hydrogen chloride): -121; -120
C=COC(C=CC(F)F)B(O)O + O (water) → C=COC(B(O)O)C(O)CC(F)F: -54; -5
C=COC(C=CC(F)F)B(O)O + C=CC=C (1,3-butadiene) → C=COC(B(O)O)C1CC=CCC1C(F)F: -166; -100
C#CC(NB(O)O)C(=O)O + [H][H] (hydrogen) → C=CC(NB(O)O)C(=O)O: -187; -152
C#CC(NB(O)O)C(=O)O + CN (methylamine) → C#CC(NB(O)O)C(=O)NC + O (water): -52; -48
C#CC(NB(O)O)C(=O)O + ClCl (chlorine) → C#CC(Cl)(NB(O)O)C(=O)O + Cl (hydrogen chloride): -113; -109
C#CC(NB(O)O)C(=O)O + CO (methanol) → C#CC(NB(O)O)C(=O)OC + O (water): -26; -24
C#CC(NB(O)O)C(=O)O + C (methane) → C#CC(C)NB(O)O + O=CO (formic acid): 21; 10
C#CC(NB(O)O)C(=O)O → C#CCNB(O)O + O=C=O (carbon dioxide): -37; -84
C#CC(NB(O)O)C(=O)O + C (methane) → C#C (acetylene) + CC(NB(O)O)C(=O)O: 1; -1